Conformers of CC/C=C/N[C@](O)(F)n1nnc(CCl)n1 (calculated, gas phase, atoms numbered as in the SMILES, hydrogens last, ±0.4 kJ/mol)

conformer,shape,energy above the lowest (kJ/mol)
1,C1-C2-C3-C4 -119°; C3-C4-N5-C6 -136°; C4-N5-C6-O7 -57°; N5-C6-O7-H24 156°; N5-C6-N9-N10 35°; hydrogen bond O7-H···N15 2.13 Å,0.00
2,C1-C2-C3-C4 -122°; C3-C4-N5-C6 -140°; C4-N5-C6-O7 -58°; N5-C6-O7-H24 154°; N5-C6-N9-N10 -143°; hydrogen bond O7-H···N10 2.11 Å,0.54
3,C1-C2-C3-C4 -120°; C3-C4-N5-C6 -137°; C4-N5-C6-O7 -57°; N5-C6-O7-H24 156°; N5-C6-N9-N10 36°; hydrogen bond O7-H···N15 2.13 Å,1.04
4,C1-C2-C3-C4 -3°; C3-C4-N5-C6 -138°; C4-N5-C6-O7 -58°; N5-C6-O7-H24 154°; N5-C6-N9-N10 -143°; hydrogen bond O7-H···N10 2.11 Å,1.44
5,C1-C2-C3-C4 -116°; C3-C4-N5-C6 149°; C4-N5-C6-O7 60°; N5-C6-O7-H24 180°; N5-C6-N9-N10 29°,4.84